Dissociation curves, calculated (isolated molecules, molecules kept rigid in the shapes that they have in contact, zero with the same shapes far apart, from a machine-learned potential, ±0.1 kcal/mol)

O=CC/C=C/Cl and N, C···N:

distance (Å): energy (kcal/mol)
2.88: -2.3
3.08: -4.1
3.28: -4.5
3.48: -4.2
3.68: -3.7
3.98: -2.9
4.28: -2.1
4.78: -1.3
5.28: -0.8
6.28: -0.3
7.28: -0.1
9.28: 0.0

CC(N)=O and CSSC, H···S:

2.11: -4.1
2.31: -6.9
2.51: -7.5
2.71: -7.1
2.91: -6.3
3.21: -5.0
3.51: -3.8
4.01: -2.4
4.51: -1.6
5.51: -0.7
6.51: -0.4
8.51: -0.2